**Bonds broken and formed (calculated, isolated molecules, 298.15 K, bond dissociation enthalpies in kJ/mol, ±2 kJ/mol)**

CC(=O)NCCC(C)C(=O)O + Br -> CC(Br)C(=O)O + CCNC(C)=O: ΔH 34.2 kJ/mol
  broken: C-C in CC(=O)NCCC(C)C(=O)O 350.8, Br-H in Br 364.7
  formed: C-Br in CC(Br)C(=O)O 253.9, C-H in CCNC(C)=O 427.4

CSC1CC(N)C(=O)O1 + CCl -> C + CSC1(Cl)CC(N)C(=O)O1: ΔH -21.9 kJ/mol
  broken: H-C in CSC1CC(N)C(=O)O1 391.6, C-Cl in CCl 349.7
  formed: H-C in C 438.0, C-Cl in CSC1(Cl)CC(N)C(=O)O1 325.2